Vibrations of O=C(/C=C/O)OCCO, C5H8O4 (calculated, isolated molecules, harmonic)

Frequencies (harmonic, cm-1): 38, 74, 132, 147, 193, 220, 286, 346, 421, 488, 511, 524, 562, 733, 751, 807, 857, 932, 965, 1005, 1090, 1109, 1136, 1150, 1254, 1258, 1311, 1317, 1342, 1393, 1401, 1420, 1474, 1488, 1508, 1694, 1757, 3004, 3073, 3088, 3142, 3199, 3235, 3739, 3808
Zero-point energy: 84.9 kcal/mol
Entropy at 298.15 K (vibrations below 60 cm^-1 counted as 60): 401.4 J/(mol K)
Rotational constants (GHz): 4.386, 0.748, 0.678